Heats of reaction (computed, gas phase, 298.15 K, machine-learned potential, ±0.7 kcal/mol)

{"reaction": "CS(=O)(=O)C(O)(O)Cc1ccco1 + O[N+](=O)[O-] → CS(=O)(=O)C(O)(O)Cc1ccc([N+](=O)[O-])o1 + O", "heat_of_reaction_kcal_per_mol": -24.9, "delta_g_kcal_per_mol": -23.7, "log10_k": 17.3}
{"reaction": "[N-]=[N+]=CC1CCCC1Br → [N-]=[N+]=CC1=CCCC1 + Br", "heat_of_reaction_kcal_per_mol": 9.9, "delta_g_kcal_per_mol": -1.0, "log10_k": 0.7}
{"reaction": "N#Cc1ocnc1CO + ClCl → N#Cc1ocnc1C(O)Cl + Cl", "heat_of_reaction_kcal_per_mol": -31.0, "delta_g_kcal_per_mol": -30.1, "log10_k": 22.1}
{"reaction": "CS(=O)(=O)CN=CCC=O + ClCl → O=CCC=NCS(=O)(=O)CCl + Cl", "heat_of_reaction_kcal_per_mol": -22.9, "delta_g_kcal_per_mol": -22.0, "log10_k": 16.2}
{"reaction": "FC(F)(F)c1ncno1 + ClCl → FC(F)(F)c1nc(Cl)no1 + Cl", "heat_of_reaction_kcal_per_mol": -24.3, "delta_g_kcal_per_mol": -23.7, "log10_k": 17.4}
{"reaction": "O=[N+]([O-])CNc1cccc(F)c1 + 3 [H][H] → NCNc1cccc(F)c1 + 2 O", "heat_of_reaction_kcal_per_mol": -104.7, "delta_g_kcal_per_mol": -101.5, "log10_k": 74.4}
{"reaction": "O=C(C=CCC1CC1)CCl + Cl → O=C(CCl)CC(Cl)CC1CC1", "heat_of_reaction_kcal_per_mol": -14.0, "delta_g_kcal_per_mol": -3.2, "log10_k": 2.3}
{"reaction": "C#CCN=CCC(F)(F)F + C → C#C + CCN=CCC(F)(F)F", "heat_of_reaction_kcal_per_mol": 3.3, "delta_g_kcal_per_mol": 3.4, "log10_k": -2.5}
{"reaction": "CN(C)C1CCN(C(=O)O)C1 + ClCl → CN(CCl)C1CCN(C(=O)O)C1 + Cl", "heat_of_reaction_kcal_per_mol": -34.2, "delta_g_kcal_per_mol": -33.7, "log10_k": 24.7}
{"reaction": "C=CC1CCCCC1CO + Br → OCC1CCCCC1CCBr", "heat_of_reaction_kcal_per_mol": -15.0, "delta_g_kcal_per_mol": -4.3, "log10_k": 3.2}
{"reaction": "O=CCOC(=O)NCC(=O)O + O → O=C(O)CNC(=O)O + O=CCO", "heat_of_reaction_kcal_per_mol": 0.3, "delta_g_kcal_per_mol": -1.3, "log10_k": 1.0}
{"reaction": "N#Cc1ccc(C(C=O)C=Cc2ccco2)cc1 + Br → N#Cc1ccc(C(C=O)CC(Br)c2ccco2)cc1", "heat_of_reaction_kcal_per_mol": -14.7, "delta_g_kcal_per_mol": -3.3, "log10_k": 2.4}